Conformers, computed (isolated molecules, atoms numbered as in the SMILES, hydrogens last, ±0.004 eV)

NNc1cnnc(C(F)(F)F)c1OC(F)(F)F:

conformer: shape | energy above the lowest (eV)
1: H18-N1-N2-C3 134°; N1-N2-C3-C4 -15°; N6-C7-C8-F9 126°; C7-C12-O13-C14 102°; C12-O13-C14-F15 -29° | 0.000
2: H18-N1-N2-C3 77°; N1-N2-C3-C4 -17°; N6-C7-C8-F9 -5°; C7-C12-O13-C14 -104°; C12-O13-C14-F15 144° | 0.026
3: H18-N1-N2-C3 31°; N1-N2-C3-C4 -144°; N6-C7-C8-F9 -1°; C7-C12-O13-C14 -100°; C12-O13-C14-F15 34° | 0.131
4: H18-N1-N2-C3 85°; N1-N2-C3-C4 153°; N6-C7-C8-F9 77°; C7-C12-O13-C14 91°; C12-O13-C14-F15 -178° | 0.144

NNc1cnnnc1C(F)(F)F:

1: H13-N1-N2-C3 105°; N1-N2-C3-C4 13°; N7-C8-C9-F10 -127° | 0.000
2: H13-N1-N2-C3 78°; N1-N2-C3-C4 158°; N7-C8-C9-F10 11° | 0.153
3: H13-N1-N2-C3 105°; N1-N2-C3-C4 -148°; N7-C8-C9-F10 -22° | 0.229